# Bonds broken and formed, computed (gas phase, 298.15 K, bond dissociation enthalpies in kJ/mol, ±2 kJ/mol)

ClC1CCCOC1 + ClCl -> Cl + ClC1CCOCC1Cl
Broken: H-C in ClC1CCCOC1 417, Cl-Cl in ClCl 242
Formed: H-Cl in Cl 431, C-Cl in ClC1CCOCC1Cl 351
ΔH = 659 - 782 = -123 kJ/mol